## Bonds broken and formed (computed, isolated molecules, 298.15 K, bond dissociation enthalpies in kJ/mol, ±2 kJ/mol)

NCc1c[nH]c(=O)nc1N + ammonia (N) -> Nc1c[nH]c(=O)nc1N + methylamine (CN)
Broken: C-C in NCc1c[nH]c(=O)nc1N 427.8, N-H in ammonia (N) 448.6
Formed: C-N in Nc1c[nH]c(=O)nc1N 435.7, C-H in methylamine (CN) 387.8
ΔH = 876.4 - 823.5 = 52.9 kJ/mol

Nc1nc(=O)[nH]cc1C(F)F + hydrogen fluoride (F) -> fluorine (FF) + Nc1nc(=O)[nH]cc1CF
Broken: F-C in Nc1nc(=O)[nH]cc1C(F)F 458.9, F-H in hydrogen fluoride (F) 570.3
Formed: F-F in fluorine (FF) 160.4, C-H in Nc1nc(=O)[nH]cc1CF 379.5
ΔH = 1029.2 - 539.9 = 489.3 kJ/mol